**Electron affinities of radicals (calculated, isolated molecules, 298.15 K, from a machine-learned potential, ±2 kJ/mol)**

radical,anion,electron affinity (kJ/mol)
[CH2]S(=O)C=COCC(C)(C)C,[CH2-]S(=O)C=COCC(C)(C)C,168.7
COc1ccc2c(c1)[N]C(N(C)C)=N2,COc1ccc2nc(N(C)C)[n-]c2c1,221.6
C=CCC=CC(=O)[CH]C#N,C=CCC=CC(=O)[CH-]C#N,284.9